# Computed torsional profiles (isolated molecules, the rest relaxed at each angle, atoms numbered as in the SMILES, hydrogens last, from a machine-learned potential, ±0.004 eV)

## ClCCc1ccco1

| C2-C3-C4-C5 angle (degrees) | relative energy (eV) |
| --- | --- |
| 0 | 0.039 |
| 30 | 0.050 |
| 60 | 0.049 |
| 90 | 0.012 |
| 120 | 0.001 |
| 150 | 0.045 |
| 180 | 0.096 |
| 210 | 0.045 |
| 240 | 0.001 |
| 270 | 0.012 |
| 300 | 0.049 |
| 330 | 0.050 |

## C=C=Cc1ccc(OC)cc1

| C2-C3-C4-C5 angle (degrees) | relative energy (eV) |
| --- | --- |
| 0 | 0.007 |
| 30 | 0.041 |
| 60 | 0.133 |
| 90 | 0.197 |
| 120 | 0.137 |
| 150 | 0.038 |
| 180 | 0.000 |
| 210 | 0.038 |
| 240 | 0.137 |
| 270 | 0.197 |
| 300 | 0.133 |
| 330 | 0.041 |

## Cc1ccc(/C=C/O)cc1

| C4-C5-C6-C7 angle (degrees) | relative energy (eV) |
| --- | --- |
| 0 | 0.002 |
| 30 | 0.004 |
| 60 | 0.065 |
| 90 | 0.124 |
| 120 | 0.065 |
| 150 | 0.004 |
| 180 | 0.001 |
| 210 | 0.004 |
| 240 | 0.065 |
| 270 | 0.124 |
| 300 | 0.065 |
| 330 | 0.004 |

## COC(=O)CBr

| C1-O2-C3-O4 angle (degrees) | relative energy (eV) |
| --- | --- |
| 0 | 0.000 |
| 30 | 0.117 |
| 60 | 0.371 |
| 90 | 0.540 |
| 120 | 0.541 |
| 150 | 0.416 |
| 180 | 0.363 |
| 210 | 0.416 |
| 240 | 0.541 |
| 270 | 0.540 |
| 300 | 0.371 |
| 330 | 0.117 |

## C/C=C/CF

| C2-C3-C4-F5 angle (degrees) | relative energy (eV) |
| --- | --- |
| 0 | 0.018 |
| 30 | 0.066 |
| 60 | 0.106 |
| 90 | 0.040 |
| 120 | 0.000 |
| 150 | 0.045 |
| 180 | 0.106 |
| 210 | 0.045 |
| 240 | 0.000 |
| 270 | 0.040 |
| 300 | 0.106 |
| 330 | 0.066 |

## FC(F)(F)c1ccco1

| F1-C2-C5-C6 angle (degrees) | relative energy (eV) |
| --- | --- |
| 0 | 0.000 |
| 30 | 0.029 |
| 60 | 0.074 |
| 90 | 0.027 |
| 120 | 0.000 |
| 150 | 0.028 |
| 180 | 0.074 |
| 210 | 0.028 |
| 240 | 0.000 |
| 270 | 0.027 |
| 300 | 0.074 |
| 330 | 0.029 |